## Computed bond dissociation enthalpies of C#Cc1ccc(C=C)s1 (isolated molecules, 298.15 K, ±2 kJ/mol)

{"bond": "C-C", "radicals_formed": "[C]#C + C=Cc1cc[c]s1", "bond_dissociation_enthalpy_kj_per_mol": 604}
{"bond": "C-H", "radicals_formed": "[C]#Cc1ccc(C=C)s1 + hydrogen atom ([H])", "bond_dissociation_enthalpy_kj_per_mol": 521}
{"bond": "C-C", "radicals_formed": "C#Cc1cc[c]s1 + vinyl radical ([CH]=C)", "bond_dissociation_enthalpy_kj_per_mol": 510}
{"bond": "C-H", "radicals_formed": "C#Cc1[c]cc(C=C)s1 + hydrogen atom ([H])", "bond_dissociation_enthalpy_kj_per_mol": 488}
{"bond": "C-H", "radicals_formed": "C#Cc1c[c]c(C=C)s1 + hydrogen atom ([H])", "bond_dissociation_enthalpy_kj_per_mol": 485}
{"bond": "C-H", "radicals_formed": "[CH]=Cc1ccc(C#C)s1 + hydrogen atom ([H])", "bond_dissociation_enthalpy_kj_per_mol": 468}
{"bond": "C-H", "radicals_formed": "C#Cc1ccc([C]=C)s1 + hydrogen atom ([H])", "bond_dissociation_enthalpy_kj_per_mol": 420}